# Isomers, computed (gas phase, 298.15 K)

## C6H6BFO2 (±0.5 kcal/mol)

isomer	ΔH relative to the lowest isomer listed (kcal/mol)
OB(O)c1cccc(F)c1	0.0
OB(O)c1ccc(F)cc1	1.3

## C5H7ClO2 (±0.18 kcal/mol)

isomer	ΔH relative to the lowest isomer listed (kcal/mol)
O=C[C@H](Cl)/C=C\CO	0.0
O=C[C@H](Cl)/C=C/CO	0.4

## C10H13BCl2N2O2 (±0.3 kcal/mol)

isomer	ΔH relative to the lowest isomer listed (kcal/mol)
NC[C@H]1N[C@H](B(O)O)Cc2c(Cl)cc(Cl)cc21	0.0
NC[C@H]1N[C@@H](B(O)O)Cc2c(Cl)cc(Cl)cc21	0.9

## C8H13NO2 (±0.2 kcal/mol)

isomer	ΔH relative to the lowest isomer listed (kcal/mol)
O=C(O)C[C@H]1N[C@@H]1C1CCC1	0.0
O=C(O)C[C@H]1N[C@H]1C1CCC1	0.7

## C8H13NO (±0.5 kcal/mol)

isomer	ΔH relative to the lowest isomer listed (kcal/mol)
CC(=O)CCCCCC#N	0.0
NCCCCc1ccco1	14.1
CC#CCCCNC(C)=O	21.2
C#CCCCCCC(N)=O	22.1
C#CCCCCNC(C)=O	25.7
C#CC/C(CCCO)=N\C	54.1

## C12H22N2O2Si (±0.7 kcal/mol)

isomer	ΔH relative to the lowest isomer listed (kcal/mol)
C[C@H]1CNC[C@@H]1[C@](O)(c1ccno1)[Si](C)(C)C	0.0
CC(C)(C)Nc1cc([Si](C)(C)C/C=N\O)co1	8.3